# Conformers, calculated (gas phase, atoms numbered as in the SMILES, hydrogens last, ±0.1 kcal/mol)

## C[S@@](=O)[C@H]1O[C@@H]1c1cccs1

conformer,shape,relative energy (kcal/mol)
1,C1-S2-C4-O5 71°; O5-C6-C7-C8 156°,0.00
2,C1-S2-C4-O5 72°; O5-C6-C7-C8 -13°,0.63

## COC(CC#N)(OC)[C@@H]1CO1

conformer,shape,relative energy (kcal/mol)
1,C1-O2-C3-C4 57°; O2-C3-C4-C5 174°; O2-C3-O7-C8 -62°; O2-C3-C9-C10 10°,0.00
2,C1-O2-C3-C4 -178°; O2-C3-C4-C5 57°; O2-C3-O7-C8 56°; O2-C3-C9-C10 -56°,1.18
3,C1-O2-C3-C4 61°; O2-C3-C4-C5 39°; O2-C3-O7-C8 -176°; O2-C3-C9-C10 -90°,2.36
4,C1-O2-C3-C4 175°; O2-C3-C4-C5 -68°; O2-C3-O7-C8 176°; O2-C3-C9-C10 -72°,3.42
5,C1-O2-C3-C4 -42°; O2-C3-C4-C5 78°; O2-C3-O7-C8 -53°; O2-C3-C9-C10 26°,4.28

## CCc1cccc2cc(C(C)C)nc(CN)c12

conformer,shape,relative energy (kcal/mol)
1,C1-C2-C3-C4 93°; C8-C9-C10-C11 117°; N13-C14-C15-N16 -6°; C14-C15-N16-H36 -65°,0.00
2,C1-C2-C3-C4 -99°; C8-C9-C10-C11 -11°; N13-C14-C15-N16 -101°; C14-C15-N16-H36 65°,0.43
3,C1-C2-C3-C4 90°; C8-C9-C10-C11 -12°; N13-C14-C15-N16 -10°; C14-C15-N16-H36 46°,0.50
4,C1-C2-C3-C4 0°; C8-C9-C10-C11 116°; N13-C14-C15-N16 1°; C14-C15-N16-H36 59°,0.94

## CC(=O)C[C@@H]1CC[C@@H](C)C1

conformer,shape,relative energy (kcal/mol)
1,C1-C2-C4-C5 -175°; C2-C4-C5-C6 -174°,0.00
2,C1-C2-C4-C5 171°; C2-C4-C5-C6 -67°,0.19
3,C1-C2-C4-C5 175°; C2-C4-C5-C6 -66°,0.50
4,C1-C2-C4-C5 -178°; C2-C4-C5-C6 64°,0.76
5,C1-C2-C4-C5 124°; C2-C4-C5-C6 -65°,0.88

## CC(=O)C[C@@H]1CC[C@H](C)C1

conformer,shape,relative energy (kcal/mol)
1,C1-C2-C4-C5 168°; C2-C4-C5-C6 -66°,0.00
2,C1-C2-C4-C5 174°; C2-C4-C5-C6 -66°,0.03
3,C1-C2-C4-C5 -172°; C2-C4-C5-C6 -173°,0.10
4,C1-C2-C4-C5 -68°; C2-C4-C5-C6 -57°,0.79
5,C1-C2-C4-C5 178°; C2-C4-C5-C6 58°,0.89

## CCC(O)(O)P(C)C

conformer,shape,relative energy (kcal/mol)
1,C1-C2-C3-O4 58°; C2-C3-O4-H14 -58°; C2-C3-O5-H15 -177°; C2-C3-P6-C7 -61°,0.00
2,C1-C2-C3-O4 -59°; C2-C3-O4-H14 57°; C2-C3-O5-H15 -176°; C2-C3-P6-C7 -71°,0.26
3,C1-C2-C3-O4 -58°; C2-C3-O4-H14 58°; C2-C3-O5-H15 -177°; C2-C3-P6-C7 -180°,0.50
4,C1-C2-C3-O4 -59°; C2-C3-O4-H14 -172°; C2-C3-O5-H15 174°; C2-C3-P6-C7 52°,0.69
5,C1-C2-C3-O4 157°; C2-C3-O4-H14 -58°; C2-C3-O5-H15 -179°; C2-C3-P6-C7 -63°,2.26